Bonds broken and formed (computed, gas phase, 298.15 K, bond dissociation enthalpies in kJ/mol, ±2 kJ/mol)

CN(CC#N)C(=O)CC(N)=O + hydrogen peroxide, OO -> CN(CC#N)C(=O)CC(=O)O + hydroxylamine, NO: ΔH -90.2 kJ/mol
  broken: C-N in CN(CC#N)C(=O)CC(N)=O 425.7, O-O in hydrogen peroxide, OO 209.5
  formed: C-O in CN(CC#N)C(=O)CC(=O)O 459.5, N-O in hydroxylamine, NO 265.9